# Computed electron affinities of radicals (gas phase, 298.15 K, from a machine-learned potential, ±0.5 kcal/mol)

radical: anion | electron affinity (kcal/mol)
- C=CC[CH]S(=O)(=O)C=C: C=CC[CH-]S(=O)(=O)C=C | 51.5
- COC(=O)[CH]C(CF)N=O: COC(=O)[CH-]C(CF)N=O | 57.0